Conformers, computed (gas phase, atoms numbered as in the SMILES, hydrogens last, ±0.004 eV)

**NC(=O)[C@H]1[C@H](COC(F)(F)F)CCC[C@@H]1Cl**

| conformer | shape | relative energy (eV) |
| --- | --- | --- |
| 1 | H17-N1-C2-O3 -168°; N1-C2-C4-C5 120°; C4-C5-C6-O7 -61°; C5-C6-O7-C8 -177°; C6-O7-C8-F9 61°; C2 on C4 equatorial; C6 on C5 equatorial; Cl16 on C15 equatorial | 0.000 |
| 2 | H17-N1-C2-O3 -161°; N1-C2-C4-C5 126°; C4-C5-C6-O7 177°; C5-C6-O7-C8 179°; C6-O7-C8-F9 -180°; C2 on C4 equatorial; C6 on C5 equatorial; Cl16 on C15 equatorial | 0.054 |
| 3 | H17-N1-C2-O3 -8°; N1-C2-C4-C5 121°; C4-C5-C6-O7 68°; C5-C6-O7-C8 -165°; C6-O7-C8-F9 -58°; C2 on C4 equatorial; C6 on C5 equatorial; Cl16 on C15 equatorial | 0.122 |
| 4 | H17-N1-C2-O3 -9°; N1-C2-C4-C5 126°; C4-C5-C6-O7 60°; C5-C6-O7-C8 98°; C6-O7-C8-F9 -173°; C2 on C4 equatorial; C6 on C5 equatorial; Cl16 on C15 equatorial | 0.147 |
| 5 | H17-N1-C2-O3 -172°; N1-C2-C4-C5 123°; C4-C5-C6-O7 -46°; C5-C6-O7-C8 -82°; C6-O7-C8-F9 -30°; C2 on C4 equatorial; C6 on C5 equatorial; Cl16 on C15 equatorial | 0.150 |

**NC(=O)[C@H]1[C@@H](COC(F)(F)F)CCC[C@@H]1Cl**

| conformer | shape | relative energy (eV) |
| --- | --- | --- |
| 1 | H17-N1-C2-O3 169°; N1-C2-C4-C5 103°; C4-C5-C6-O7 -56°; C5-C6-O7-C8 -180°; C6-O7-C8-F9 -62°; C2 on C4 axial; C6 on C5 equatorial; Cl16 on C15 axial | 0.000 |
| 2 | H17-N1-C2-O3 -164°; N1-C2-C4-C5 102°; C4-C5-C6-O7 -180°; C5-C6-O7-C8 178°; C6-O7-C8-F9 -180°; C2 on C4 equatorial; C6 on C5 axial; Cl16 on C15 equatorial | 0.082 |
| 3 | H17-N1-C2-O3 11°; N1-C2-C4-C5 -117°; C4-C5-C6-O7 62°; C5-C6-O7-C8 -180°; C6-O7-C8-F9 179°; C2 on C4 equatorial; C6 on C5 axial; Cl16 on C15 equatorial | 0.109 |
| 4 | H17-N1-C2-O3 -165°; N1-C2-C4-C5 105°; C4-C5-C6-O7 175°; C5-C6-O7-C8 103°; C6-O7-C8-F9 -57°; C2 on C4 equatorial; C6 on C5 axial; Cl16 on C15 equatorial | 0.110 |

**NC(=O)[C@H]1[C@@H](N)CC[C@H]2C[C@H](O)OC[C@@]21CSC1COCOC1**

| conformer | shape | relative energy (eV) |
| --- | --- | --- |
| 1 | H24-N1-C2-O3 163°; N1-C2-C4-C5 -17°; C4-C5-N6-H28 77°; C10-C11-O12-H38 -179°; C14-C15-C16-S17 -66°; C2 on C4 equatorial; N6 on C5 axial; C10 on C9 equatorial; C14 on C15 equatorial; C16 on C15 axial; C8 on C9 equatorial; O12 on C11 axial; C16 on C15 axial; C4 on C15 equatorial; S17 on C18 equatorial; hydrogen bond N1-H···N6 2.01 Å | 0.000 |
| 2 | H24-N1-C2-O3 165°; N1-C2-C4-C5 -18°; C4-C5-N6-H28 72°; C10-C11-O12-H38 -179°; C14-C15-C16-S17 -71°; C2 on C4 equatorial; N6 on C5 axial; C10 on C9 equatorial; C14 on C15 equatorial; C16 on C15 axial; C8 on C9 equatorial; O12 on C11 axial; C16 on C15 axial; C4 on C15 equatorial; S17 on C18 equatorial; hydrogen bond N1-H···N6 2.01 Å | 0.001 |
| 3 | H24-N1-C2-O3 -6°; N1-C2-C4-C5 -36°; C4-C5-N6-H28 76°; C10-C11-O12-H38 -179°; C14-C15-C16-S17 21°; C2 on C4 equatorial; N6 on C5 axial; C10 on C9 equatorial; C14 on C15 equatorial; C16 on C15 axial; C8 on C9 equatorial; O12 on C11 axial; C16 on C15 axial; C4 on C15 equatorial; S17 on C18 equatorial; hydrogen bond N1-H···N6 1.98 Å | 0.081 |
| 4 | H24-N1-C2-O3 175°; N1-C2-C4-C5 -29°; C4-C5-N6-H28 73°; C10-C11-O12-H38 -178°; C14-C15-C16-S17 23°; C2 on C4 equatorial; N6 on C5 axial; C10 on C9 equatorial; C14 on C15 equatorial; C16 on C15 axial; C8 on C9 equatorial; O12 on C11 axial; C16 on C15 axial; C4 on C15 equatorial; S17 on C18 axial; hydrogen bond N1-H···N6 1.99 Å | 0.099 |
| 5 | H24-N1-C2-O3 -5°; N1-C2-C4-C5 -34°; C4-C5-N6-H28 76°; C10-C11-O12-H38 -179°; C14-C15-C16-S17 16°; C2 on C4 equatorial; N6 on C5 axial; C10 on C9 equatorial; C14 on C15 equatorial; C16 on C15 axial; C8 on C9 equatorial; O12 on C11 axial; C16 on C15 axial; C4 on C15 equatorial; S17 on C18 equatorial; hydrogen bond N1-H···N6 1.98 Å | 0.125 |